## Bond dissociation enthalpies of CC(=O)NCC(=O)OCS, computed (gas phase, 298.15 K, machine-learned potential, ±0.5 kcal/mol)

bond	radicals formed	bond dissociation enthalpy (kcal/mol)
N-H	CC(=O)[N]CC(=O)OCS + hydrogen atom ([H])	108.1
C-O	CC(=O)NC[C]=O + [O]CS	100.0
C-H	[CH2]C(=O)NCC(=O)OCS + hydrogen atom ([H])	97.9
C-H	CC(=O)NCC(=O)O[CH]S + hydrogen atom ([H])	96.4
C-N	acetyl radical (C[C]=O) + [NH]CC(=O)OCS	96.0
C-N	CC([NH])=O + [CH2]C(=O)OCS	91.1
C-C	methyl radical ([CH3]) + O=[C]NCC(=O)OCS	88.7
S-H	CC(=O)NCC(=O)OC[S] + hydrogen atom ([H])	87.8
C-C	[CH2]NC(C)=O + O=[C]OCS	87.2
C-O	CC(=O)NCC([O])=O + [CH2]S	84.4
C-H	CC(=O)N[CH]C(=O)OCS + hydrogen atom ([H])	83.1
C-S	[CH2]OC(=O)CNC(C)=O + sulfanyl radical ([SH])	74.0